# Conformers (calculated, isolated molecules, atoms numbered as in the SMILES, hydrogens last, machine-learned potential, ±0.4 kJ/mol)

## CS[C@]1(CC(=O)c2ncno2)C[C@H]1C/C=N\c1ccccc1

conformer: shape | relative energy (kJ/mol)
1: C1-S2-C3-C4 66°; S2-C3-C4-C5 29°; C3-C4-C5-O6 -118°; C4-C5-C7-N8 14°; C12-C13-C14-C15 -95° | 0.0
2: C1-S2-C3-C4 -71°; S2-C3-C4-C5 -56°; C3-C4-C5-O6 -77°; C4-C5-C7-N8 10°; C12-C13-C14-C15 -67° | 4.0
3: C1-S2-C3-C4 73°; S2-C3-C4-C5 64°; C3-C4-C5-O6 39°; C4-C5-C7-N8 6°; C12-C13-C14-C15 -82° | 4.3
4: C1-S2-C3-C4 70°; S2-C3-C4-C5 58°; C3-C4-C5-O6 74°; C4-C5-C7-N8 -9°; C12-C13-C14-C15 -82° | 6.2

## CS[C@]1(CC(=O)c2ncno2)C[C@@H]1C/C=N/c1ccccc1

1: C1-S2-C3-C4 -63°; S2-C3-C4-C5 -63°; C3-C4-C5-O6 -79°; C4-C5-C7-N8 16°; C12-C13-C14-C15 -162° | 0.0
2: C1-S2-C3-C4 60°; S2-C3-C4-C5 46°; C3-C4-C5-O6 -113°; C4-C5-C7-N8 -150°; C12-C13-C14-C15 -151° | 2.5
3: C1-S2-C3-C4 61°; S2-C3-C4-C5 48°; C3-C4-C5-O6 -103°; C4-C5-C7-N8 7°; C12-C13-C14-C15 -147° | 2.7
4: C1-S2-C3-C4 -62°; S2-C3-C4-C5 -64°; C3-C4-C5-O6 -79°; C4-C5-C7-N8 16°; C12-C13-C14-C15 -164° | 10.4
5: C1-S2-C3-C4 63°; S2-C3-C4-C5 38°; C3-C4-C5-O6 -119°; C4-C5-C7-N8 14°; C12-C13-C14-C15 87° | 11.3

## Cc1cc(CSc2ncnc(C#C[C@@H]3[C@@H]4CCC[C@H]34)n2)ccc1F

1: C3-C4-C5-S6 -62°; C4-C5-S6-C7 -76°; C5-S6-C7-N8 177° | 0.0
2: C3-C4-C5-S6 -70°; C4-C5-S6-C7 -79°; C5-S6-C7-N8 177° | 0.0
3: C3-C4-C5-S6 -114°; C4-C5-S6-C7 78°; C5-S6-C7-N8 8° | 4.6
4: C3-C4-C5-S6 81°; C4-C5-S6-C7 -176°; C5-S6-C7-N8 -2° | 5.7
5: C3-C4-C5-S6 -85°; C4-C5-S6-C7 -178°; C5-S6-C7-N8 0° | 10.1

## CC(=O)c1ccncc1CN

1: C1-C2-C4-C5 -23°; C8-C9-C10-N11 -99°; C9-C10-N11-H20 53°; hydrogen bond N11-H···O3 2.26 Å | 0.0
2: C1-C2-C4-C5 26°; C8-C9-C10-N11 94°; C9-C10-N11-H20 -169°; hydrogen bond N11-H···O3 2.27 Å | 2.5
3: C1-C2-C4-C5 -18°; C8-C9-C10-N11 10°; C9-C10-N11-H20 -170° | 6.5
4: C1-C2-C4-C5 -16°; C8-C9-C10-N11 8°; C9-C10-N11-H20 56° | 9.7

## CC[C@H]1CNC[C@H]1/N=N/[C@]1(C(N)(F)F)NCSC[C@H]1OC

1: C1-C2-C3-C4 65°; C6-C7-N8-N9 -126°; N8-N9-C10-C11 -128°; N9-C10-C11-N12 53°; C10-C11-N12-H34 177°; N9 on C10 equatorial; C11 on C10 axial; O20 on C19 equatorial; hydrogen bond N12-H···O20 2.01 Å | 0.0
2: C1-C2-C3-C4 66°; C6-C7-N8-N9 -120°; N8-N9-C10-C11 112°; N9-C10-C11-N12 57°; C10-C11-N12-H34 -55° | 5.6
3: C1-C2-C3-C4 65°; C6-C7-N8-N9 -127°; N8-N9-C10-C11 90°; N9-C10-C11-N12 157°; C10-C11-N12-H34 170°; N9 on C10 equatorial; C11 on C10 axial; O20 on C19 equatorial; hydrogen bond N12-H···O20 2.23 Å | 8.4
4: C1-C2-C3-C4 64°; C6-C7-N8-N9 -115°; N8-N9-C10-C11 -124°; N9-C10-C11-N12 168°; C10-C11-N12-H34 -70°; hydrogen bond N12-H···O20 2.17 Å | 16.2
5: C1-C2-C3-C4 176°; C6-C7-N8-N9 -127°; N8-N9-C10-C11 -116°; N9-C10-C11-N12 -174°; C10-C11-N12-H34 -60°; N9 on C10 axial; C11 on C10 equatorial; O20 on C19 axial; hydrogen bond N12-H···O20 2.01 Å | 18.6

## CC[C@H]1CNC[C@H]1/N=N/[C@@]1(C(N)(F)F)NCSC[C@H]1OC

1: C1-C2-C3-C4 -177°; C6-C7-N8-N9 -18°; N8-N9-C10-C11 -131°; N9-C10-C11-N12 56°; C10-C11-N12-H34 51°; N9 on C10 equatorial; C11 on C10 axial; O20 on C19 axial | 0.0
2: C1-C2-C3-C4 177°; C6-C7-N8-N9 -145°; N8-N9-C10-C11 -143°; N9-C10-C11-N12 -54°; C10-C11-N12-H34 -159°; hydrogen bond N12-H···O20 2.07 Å; hydrogen bond N15-H···N8 2.04 Å | 7.3
3: C1-C2-C3-C4 76°; C6-C7-N8-N9 -115°; N8-N9-C10-C11 -94°; N9-C10-C11-N12 -45°; C10-C11-N12-H34 -171°; N9 on C10 axial; C11 on C10 equatorial; O20 on C19 equatorial; hydrogen bond N12-H···O20 2.01 Å | 15.1
4: C1-C2-C3-C4 160°; C6-C7-N8-N9 -108°; N8-N9-C10-C11 99°; N9-C10-C11-N12 65°; C10-C11-N12-H34 -26°; N9 on C10 equatorial; C11 on C10 axial; O20 on C19 axial | 17.2
5: C1-C2-C3-C4 67°; C6-C7-N8-N9 -123°; N8-N9-C10-C11 -114°; N9-C10-C11-N12 -52°; C10-C11-N12-H34 49°; N9 on C10 equatorial; C11 on C10 axial; O20 on C19 axial | 18.0